## Bonds broken and formed, computed (gas phase, 298.15 K, bond dissociation enthalpies in kJ/mol, from a machine-learned potential, ±2 kJ/mol)

C=C(C)C(C)=NC + bromine, BrBr → CN=C(C)Br + C=C(C)Br
Broken: C-C in C=C(C)C(C)=NC 404.8, Br-Br in bromine, BrBr 192.5
Formed: C-Br in CN=C(C)Br 305.6, C-Br in C=C(C)Br 330.6
ΔH = 597.3 - 636.2 = -38.9 kJ/mol